Electron affinities of radicals, computed (gas phase, 298.15 K, machine-learned potential, ±1.9 kJ/mol):

{"radical": "C#CCC[CH]C(N)=O", "anion": "C#CCC[CH-]C(N)=O", "electron_affinity_kj_per_mol": 161.0}
{"radical": "[CH2]C(=O)OC(C)COC(F)(F)F", "anion": "[CH2-]C(=O)OC(C)COC(F)(F)F", "electron_affinity_kj_per_mol": 204.8}
{"radical": "C#CCCCC([NH])=O", "anion": "C#CCCCC([NH-])=O", "electron_affinity_kj_per_mol": 286.4}
{"radical": "[C]#CCCCC(N)=O", "anion": "[C-]#CCCCC(N)=O", "electron_affinity_kj_per_mol": 332.3}